A distorted molecule, computed positions (Å) and forces (eV/Å, ±0.009). Atoms in the order of the SMILES, hydrogens last

C=C[C@H](COC)C[C@H](C=C)c1ccco1

Energy above the relaxed shape: 7.824 eV

atom x y z Fx Fy Fz
C1 -1.738 -1.228 2.738 4.346 11.734 -9.887
C2 -1.845 -1.056 1.251 3.368 2.676 8.147
C3 -1.278 0.247 0.680 -0.941 0.008 -1.994
C4 -2.485 0.665 -0.143 -0.177 7.237 5.573
O5 -2.163 1.914 -0.756 0.930 1.057 -1.836
C6 -3.131 2.541 -1.586 -3.169 0.759 2.546
C7 -0.138 -0.032 -0.472 -3.807 -0.478 4.819
C8 0.955 -0.478 0.331 7.060 -3.561 -0.523
C9 1.772 0.493 1.197 -3.313 2.593 -7.424
C10 1.890 0.378 2.421 1.609 -2.754 7.931
C11 2.049 -0.953 -0.783 -0.209 0.417 4.007
C12 2.116 -0.688 -2.080 7.463 -4.352 2.515
C13 3.401 -1.257 -2.527 0.375 -1.948 6.293
C14 4.004 -1.881 -1.289 -10.778 9.290 -7.004
O15 3.231 -1.550 -0.283 -2.547 0.056 0.848
H16 -1.323 -0.266 3.225 -0.934 -2.278 -0.219
H17 -2.113 -1.984 3.041 -4.323 -9.241 4.872
H18 -2.071 -1.858 0.673 -0.920 -2.042 -1.846
H19 -0.998 1.107 1.465 -0.614 -2.228 -1.740
H20 -3.283 1.034 0.634 0.670 -1.353 -1.215
H21 -2.894 0.110 -0.831 -1.823 -3.958 -3.408
H22 -3.649 1.871 -2.340 0.985 0.641 0.651
H23 -2.783 3.537 -2.029 -0.066 -1.788 0.653
H24 -4.100 2.867 -0.777 2.348 -0.713 -2.304
H25 0.068 0.826 -0.976 0.349 2.381 -1.557
H26 -0.631 -0.782 -1.043 0.230 -0.670 -0.844
H27 0.856 -1.386 0.998 -0.716 0.879 -0.928
H28 1.886 1.495 0.715 0.326 -0.822 0.309
H29 1.837 -0.538 3.023 -1.059 -0.671 -1.065
H30 2.310 0.951 3.193 0.777 2.236 -0.087
H31 1.486 -0.285 -2.642 -5.288 3.382 -4.439
H32 3.838 -1.424 -3.429 0.725 -0.041 -2.591
H33 4.715 -2.409 -1.159 9.125 -6.450 1.749